# Heats of reaction, computed (isolated molecules, 298.15 K, ±0.02 to 0.04 eV)

| reaction | type | ΔH (eV) |
| --- | --- | --- |
| CC(=O)Nc1cc2ccc(N(C)C)cc2o1 + ClCl → CC(=O)Nc1cc2cc(Cl)c(N(C)C)cc2o1 + Cl | chlorination of the aromatic ring | -1.196 |
| CC(=O)Nc1cc2ccc(N(C)C)cc2o1 + ClCl → CN(C)c1ccc2cc(NC(=O)CCl)oc2c1 + Cl | chlorination of a saturated carbon | -1.154 |
| C#Cc1coc(C2CC2)n1 + ClCl → C#Cc1nc(C2CC2)oc1Cl + Cl | chlorination of the aromatic ring | -1.101 |
| C#Cc1coc(C2CC2)n1 + [H][H] → C=Cc1coc(C2CC2)n1 | hydrogenation of the C#C bond to C=C | -1.911 |
| O=S(=O)(NCC(F)(F)F)c1cccc(S)c1 + ClCl → O=S(=O)(NCC(F)(F)F)c1cc(S)cc(Cl)c1 + Cl | chlorination of the aromatic ring | -1.216 |
| O=S(=O)(NCC(F)(F)F)c1cccc(S)c1 + O[N+](=O)[O-] → O=[N+]([O-])c1ccc(S)cc1S(=O)(=O)NCC(F)(F)F + O | nitration of the aromatic ring with nitric acid | -1.084 |
| Clc1cn[nH]c1 + O[N+](=O)[O-] → O=[N+]([O-])c1[nH]ncc1Cl + O | nitration of the aromatic ring with nitric acid | -1.013 |
| Clc1cn[nH]c1 + ClCl → Clc1c[nH]nc1Cl + Cl | chlorination of the aromatic ring | -1.154 |
| C#CCCC(C)CO + C → C#CCCC(C)C + CO | exchange of groups with methane | 0.267 |
| C#CCCC(C)CO → C#CCCC(=C)C + O | loss of water | 0.311 |
| CCC=C[N+](=O)[O-] + 3 [H][H] → CCC=CN + 2 O | reduction of the nitro group with hydrogen | -4.650 |
| CCC=C[N+](=O)[O-] + O → CCCC(O)[N+](=O)[O-] | addition of water to the C=C bond | -0.598 |
| O=[N+]([O-])OC1CC(C(F)(F)F)CO1 + ClCl → O=[N+]([O-])OC1OCC(C(F)(F)F)C1Cl + Cl | chlorination of a saturated carbon | -1.065 |
| O=[N+]([O-])OC1CC(C(F)(F)F)CO1 + ClCl → O=[N+]([O-])OC1CC(Cl)(C(F)(F)F)CO1 + Cl | chlorination of a saturated carbon | -1.059 |
| CC(C)c1c[nH]c2cc(N(C)C)ccc12 + O[N+](=O)[O-] → CC(C)c1c([N+](=O)[O-])[nH]c2cc(N(C)C)ccc12 + O | nitration of the aromatic ring with nitric acid | -1.367 |
| CC(C)c1c[nH]c2cc(N(C)C)ccc12 + ClCl → CC(C)c1c[nH]c2cc(N(C)CCl)ccc12 + Cl | chlorination of a saturated carbon | -1.442 |